# Arch cut from silicon carbide, C21H68Si21, heated, 1.5 ps at each temperature, computed

| temperature (K) | bonds left from before heating | pieces | outcome |
| --- | --- | --- | --- |
| 300 | 100% | 1 | holds its shape |
| 700 | 100% | 1 | holds its shape |
| 1100 | 100% | 1 | bends but holds |
| 1600 | 100% | 1 | bends but holds |
| 2200 | 100% | 1 | holds its shape |

* * *

# Ring cut from gallium nitride, Ga18N18, heated, 1.5 ps at each temperature

| temperature (K) | bonds left from before heating | pieces | outcome |
| --- | --- | --- | --- |
| 300 | 100% | 1 | bends but holds |
| 700 | 100% | 1 | holds its shape |
| 1100 | 98% | 1 | holds its shape |
| 1600 | 82% | 2 | loses a piece |
| 2200 | 62% | 5 | falls to pieces |

Pieces at the end of 1600 K: Ga18N16 and N2

* * *

# Six-legged bug cut from calcium oxide, Ca24O24

Root-mean-square spreads of the atoms along three axes (Å): as cut 4.3 × 4.0 × 2.0, relaxed 3.0 × 2.4 × 2.0

Energy released: 77.3 eV, ±2%